# Geometry and vibrations of C[Si](C)(C)[C@@]12C[C@@H]1[C@H](C(=O)O)[C@H](C(F)F)N(C(=O)CN)C2, C13H22F2N2O3Si, calculated (gas phase, Å, at the energy minimum)

Frequencies (harmonic, cm-1): 32, 44, 49, 52, 68, 80, 87, 121, 136, 144, 150, 155, 158, 161, 170, 176, 188, 196, 206, 223, 235, 256, 287, 302, 313, 338, 361, 388, 399, 442, 473, 531, 552, 566, 605, 621, 632, 658, 673, 678, 697, 699, 717, 746, 763, 764, 776, 814, 856, 859, 861, 869, 873, 878, 883, 918, 941, 992, 1000, 1018, 1026, 1090, 1093, 1103, 1128, 1135, 1156, 1169, 1181, 1206, 1226, 1232, 1273, 1279, 1290, 1292, 1299, 1301, 1312, 1327, 1348, 1362, 1387, 1396, 1405, 1410, 1425, 1445, 1456, 1459, 1460, 1470, 1472, 1474, 1476, 1497, 1508, 1522, 1637, 1714, 1810, 3002, 3026, 3026, 3027, 3037, 3054, 3102, 3102, 3107, 3107, 3109, 3112, 3114, 3116, 3148, 3152, 3158, 3168, 3240, 3505, 3613, 3762
Zero-point energy: 9.539 eV
Entropy at 298.15 K (vibrations below 60 cm^-1 counted as 60): 677.0 J/(mol K)
Rotational constants (GHz): 0.364, 0.255, 0.182

43
C13H22F2N2O3Si
C 2.513 0.150 2.815
Si 1.054 0.814 1.853
C 1.081 2.683 1.908
C -0.519 0.159 2.622
C 1.186 0.240 0.079
C 2.525 -0.207 -0.476
C 1.479 -1.232 -0.169
C 0.622 -1.942 -1.214
C 1.182 -1.838 -2.624
O 1.423 -0.833 -3.242
O 1.441 -3.061 -3.119
C -0.848 -1.499 -1.042
C -1.765 -2.093 -2.102
F -1.380 -1.710 -3.347
F -1.651 -3.449 -2.049
N -1.012 -0.049 -0.964
C -2.201 0.390 -0.465
O -3.100 -0.389 -0.175
C -2.399 1.891 -0.303
N -3.803 2.177 -0.081
C 0.205 0.771 -0.957
H 2.405 0.408 3.870
H 3.455 0.577 2.467
H 2.591 -0.936 2.752
H 2.011 3.069 1.488
H 0.256 3.125 1.348
H 1.005 3.040 2.936
H -0.560 -0.930 2.551
H -1.422 0.548 2.151
H -0.561 0.421 3.681
H 3.382 -0.182 0.181
H 2.730 0.025 -1.510
H 1.661 -1.843 0.706
H 0.626 -3.005 -0.986
H 1.785 -2.924 -4.011
H -1.189 -1.930 -0.097
H -2.805 -1.822 -1.959
H -2.044 2.392 -1.207
H -1.757 2.224 0.520
H -3.921 2.894 0.618
H -4.253 1.331 0.248
H 0.645 0.744 -1.951
H -0.071 1.798 -0.745